Bond dissociation enthalpy by substituent (calculated, gas phase, 298.15 K, machine-learned potential, ±0.5 kcal/mol)

| substituent | molecule | product | bond dissociation enthalpy (kcal/mol) |
| --- | --- | --- | --- |
| H | C#CCNC(=O)NC | C#CCN[C]=O + C[NH] | 93.8 |
| carbamoyl | C#CCNC(=O)NCC(N)=O | C#CCN[C]=O + [NH]CC(N)=O | 93.9 |
| ethynyl | C#CCNC(=O)NCC#C | C#CC[NH] + C#CCN[C]=O | 93.9 |
| tert-butyl | C#CCNC(=O)NCC(C)(C)C | C#CCN[C]=O + CC(C)(C)C[NH] | 94.0 |
| methyl | C#CCNC(=O)NCC | C#CCN[C]=O + CC[NH] | 94.1 |
| ethyl | C#CCNC(=O)NCCC | C#CCN[C]=O + CCC[NH] | 94.1 |
| cyclopropyl | C#CCNC(=O)NCC1CC1 | C#CCN[C]=O + [NH]CC1CC1 | 94.2 |
| isopropyl | C#CCNC(=O)NCC(C)C | C#CCN[C]=O + CC(C)C[NH] | 94.3 |
| fluoro | C#CCNC(=O)NCF | C#CCN[C]=O + [NH]CF | 94.3 |
| hydroxymethyl | C#CCNC(=O)NCCO | C#CCN[C]=O + [NH]CCO | 94.3 |
| vinyl | C#CCNC(=O)NCC=C | C#CCN[C]=O + C=CC[NH] | 94.4 |
| cyano | C#CCNC(=O)NCC#N | C#CCN[C]=O + N#CC[NH] | 94.4 |
| chloro | C#CCNC(=O)NCCl | C#CCN[C]=O + [NH]CCl | 94.5 |
| carboxy | C#CCNC(=O)NCC(=O)O | C#CCN[C]=O + [NH]CC(=O)O | 94.6 |
| nitro | C#CCNC(=O)NC[N+](=O)[O-] | C#CCN[C]=O + [NH]C[N+](=O)[O-] | 94.6 |
| methoxycarbonyl | C#CCNC(=O)NCC(=O)OC | C#CCN[C]=O + COC(=O)C[NH] | 94.7 |
| methylthio | C#CCNC(=O)NCSC | C#CCN[C]=O + CSC[NH] | 94.7 |
| amino | C#CCNC(=O)NCN | C#CCN[C]=O + [NH]CN | 94.8 |
| mercapto | C#CCNC(=O)NCS | C#CCN[C]=O + [NH]CS | 94.8 |
| phenyl | C#CCNC(=O)NCc1ccccc1 | C#CCN[C]=O + [NH]Cc1ccccc1 | 94.8 |
| trifluoromethyl | C#CCNC(=O)NCC(F)(F)F | C#CCN[C]=O + [NH]CC(F)(F)F | 95.0 |
| bromo | C#CCNC(=O)NCBr | C#CCN[C]=O + [NH]CBr | 95.0 |
| aminomethyl | C#CCNC(=O)NCCN | C#CCN[C]=O + [NH]CCN | 95.2 |
| formyl | C#CCNC(=O)NCC=O | C#CCN[C]=O + [NH]CC=O | 95.3 |
| acetyl | C#CCNC(=O)NCC(C)=O | C#CCN[C]=O + CC(=O)C[NH] | 95.5 |
| methoxy | C#CCNC(=O)NCOC | C#CCN[C]=O + COC[NH] | 95.9 |
| benzyl | C#CCNC(=O)NCCc1ccccc1 | C#CCN[C]=O + [NH]CCc1ccccc1 | 95.9 |
| hydroxy | C#CCNC(=O)NCO | C#CCN[C]=O + [NH]CO | 96.5 |
| methylsulfonyl | C#CCNC(=O)NCS(C)(=O)=O | C#CCN[C]=O + CS(=O)(=O)C[NH] | 96.5 |
| dimethylamino | C#CCNC(=O)NCN(C)C | C#CCN[C]=O + CN(C)C[NH] | 96.9 |
| acetoxy | C#CCNC(=O)NCOC(C)=O | C#CCN[C]=O + CC(=O)OC[NH] | 97.3 |
| acetamido | C#CCNC(=O)NCNC(C)=O | C#CCN[C]=O + CC(=O)NC[NH] | 97.9 |